Enthalpies of homolysis (computed, gas phase, 298.15 K, ±0.02 eV)

**C=CC(NC=Cc1ccc([N+](=O)[O-])cc1)C(N)=O**

bond: radicals formed | enthalpy of homolysis (eV)
- C-C: [CH]=C + NC(=O)[CH]NC=Cc1ccc([N+](=O)[O-])cc1 | 3.511
- C-N: C=C[CH]C(N)=O + [NH]C=Cc1ccc([N+](=O)[O-])cc1 | 2.202
- C-N: C=CC([NH])C(N)=O + [CH]=Cc1ccc([N+](=O)[O-])cc1 | 4.414
- C-C: [CH]=CNC(C=C)C(N)=O + O=[N+]([O-])c1cc[c]cc1 | 5.212
- C-C: C=C[CH]NC=Cc1ccc([N+](=O)[O-])cc1 + N[C]=O | 2.859
- C-N: C=CC([C]=O)NC=Cc1ccc([N+](=O)[O-])cc1 + [NH2] | 4.416
- C-H: [CH]=CC(NC=Cc1ccc([N+](=O)[O-])cc1)C(N)=O + [H] | 4.865
- C-H: C=[C]C(NC=Cc1ccc([N+](=O)[O-])cc1)C(N)=O + [H] | 4.764
- C-H: C=C[C](NC=Cc1ccc([N+](=O)[O-])cc1)C(N)=O + [H] | 3.197
- N-H: C=CC([N]C=Cc1ccc([N+](=O)[O-])cc1)C(N)=O + [H] | 3.506
- C-H: C=CC(N[C]=Cc1ccc([N+](=O)[O-])cc1)C(N)=O + [H] | 4.587
- C-H: C=CC(NC=[C]c1ccc([N+](=O)[O-])cc1)C(N)=O + [H] | 4.485
- C-H: C=CC(NC=Cc1[c]cc([N+](=O)[O-])cc1)C(N)=O + [H] | 4.801
- C-H: C=CC(NC=Cc1c[c]c([N+](=O)[O-])cc1)C(N)=O + [H] | 4.997
- N-H: C=CC(NC=Cc1ccc([N+](=O)[O-])cc1)C([NH])=O + [H] | 4.958
- C-N: C=CC(NC=Cc1cc[c]cc1)C(N)=O + O=[N+][O-] | 3.278

**CNC1COC(C(C)(C)C)N1**

- C-N: [CH3] + CC(C)(C)C1NC([NH])CO1 | 3.608
- C-N: C[NH] + CC(C)(C)C1N[CH]CO1 | 3.519
- C-C: CNC1CO[CH]N1 + C[C](C)C | 3.649
- C-C: CNC1COC([C](C)C)N1 + [CH3] | 3.867
- C-H: [CH2]NC1COC(C(C)(C)C)N1 + [H] | 4.045
- N-H: C[N]C1COC(C(C)(C)C)N1 + [H] | 4.159
- C-H: CN[C]1COC(C(C)(C)C)N1 + [H] | 4.022
- C-H: CNC1[CH]OC(C(C)(C)C)N1 + [H] | 4.088
- C-H: CNC1CO[C](C(C)(C)C)N1 + [H] | 3.982
- C-H: [CH2]C(C)(C)C1NC(NC)CO1 + [H] | 4.407
- N-H: CNC1COC(C(C)(C)C)[N]1 + [H] | 4.030

**ClCCCC1CC1**

- C-Cl: [Cl] + [CH2]CCC1CC1 | 3.707
- C-C: [CH2]Cl + [CH2]CC1CC1 | 3.864
- C-C: [CH2]CCl + [CH2]C1CC1 | 3.762
- C-C: [CH2]CCCl + [CH]1CC1 | 4.294
- C-H: Cl[CH]CCC1CC1 + [H] | 4.239
- C-H: ClC[CH]CC1CC1 + [H] | 4.253
- C-H: ClCC[CH]C1CC1 + [H] | 4.228
- C-H: ClCCC[C]1CC1 + [H] | 4.601
- C-H: ClCCCC1[CH]C1 + [H] | 4.715

**C=CCOCC=CB(O)O**

- C-C: [CH]=C + [CH2]OCC=CB(O)O | 4.269
- C-O: [CH2]C=C + [O]CC=CB(O)O | 3.121
- C-O: C=CC[O] + [CH2]C=CB(O)O | 3.055
- C-C: [CH2]OCC=C + [CH]=CB(O)O | 4.180
- C-B: [CH]=CCOCC=C + O[B]O | 5.094
- B-O: C=CCOCC=C[B]O + [OH] | 6.512
- C-H: [CH]=CCOCC=CB(O)O + [H] | 4.861
- C-H: C=[C]COCC=CB(O)O + [H] | 4.752
- C-H: C=C[CH]OCC=CB(O)O + [H] | 3.535
- C-H: C=CCO[CH]C=CB(O)O + [H] | 3.421
- C-H: C=CCOC[C]=CB(O)O + [H] | 4.543
- C-H: C=CCOCC=[C]B(O)O + [H] | 4.536
- O-H: C=CCOCC=CB([O])O + [H] | 5.038

**CCCCCCCC=O**

- C-C: [CH3] + [CH2]CCCCCC=O | 3.877
- C-C: [CH2]C + [CH2]CCCCC=O | 3.840
- C-C: [CH2]CC + [CH2]CCCC=O | 3.858
- C-C: [CH2]CCC + [CH2]CCC=O | 3.853
- C-C: [CH2]CCCC + [CH2]CC=O | 3.853
- C-C: [CH2]CCCCC + [CH2]C=O | 3.583
- C-C: [CH2]CCCCCC + [CH]=O | 3.639
- C-H: [CH2]CCCCCCC=O + [H] | 4.411
- C-H: C[CH]CCCCCC=O + [H] | 4.279
- C-H: CC[CH]CCCCC=O + [H] | 4.281
- C-H: CCC[CH]CCCC=O + [H] | 4.291
- C-H: CCCC[CH]CCC=O + [H] | 4.288
- C-H: CCCCC[CH]CC=O + [H] | 4.304
- C-H: CCCCCC[CH]C=O + [H] | 3.922
- C-H: CCCCCCC[C]=O + [H] | 3.864

**O=Cc1nnsn1**

- C-C: [CH]=O + [c]1nnsn1 | 4.213
- C-H: O=[C]c1nnsn1 + [H] | 4.022

**COC(=O)c1nc(N)n(C(=O)OC)n1**

- C-O: [CH3] + COC(=O)n1nc(C([O])=O)nc1N | 3.803
- C-O: C[O] + COC(=O)n1nc([C]=O)nc1N | 4.327
- C-C: CO[C]=O + COC(=O)n1n[c]nc1N | 4.666
- C-N: COC(=O)c1n[c]n(C(=O)OC)n1 + [NH2] | 5.175
- C-N: COC(=O)C1=N[N]C(N)=N1 + CO[C]=O | 3.792
- C-O: COC(=O)c1nc(N)n([C]=O)n1 + C[O] | 4.461
- C-O: COC(=O)c1nc(N)n(C([O])=O)n1 + [CH3] | 3.970
- C-H: [CH2]OC(=O)c1nc(N)n(C(=O)OC)n1 + [H] | 4.301
- N-H: COC(=O)c1nc([NH])n(C(=O)OC)n1 + [H] | 4.325
- C-H: [CH2]OC(=O)n1nc(C(=O)OC)nc1N + [H] | 4.361

**Fc1ccco1**

- C-F: [F] + [c]1ccco1 | 5.665
- C-H: Fc1[c]cco1 + [H] | 5.289
- C-H: Fc1c[c]co1 + [H] | 5.202
- C-H: Fc1cc[c]o1 + [H] | 5.251